Computed enthalpies of isomers (gas phase, 298.15 K)

C7H11Cl (±0.008 eV)

isomer,enthalpy above the lowest of these (eV)
Cl[C@@]12CCC[C@@H]1CC2,0.000
Cl[C@@]12CCC[C@H]1CC2,0.936

C6H10OS (±0.008 eV)

isomer,enthalpy above the lowest of these (eV)
C1C[C@@H]2SC[C@@H]2CO1,0.000
C1C[C@@H]2SC[C@H]2CO1,0.317

C14H18F3N (±0.012 eV)

isomer,enthalpy above the lowest of these (eV)
CC(C)CN(C)/C=C/c1ccc(C(F)(F)F)cc1,0.000
CC(C)CN(C)/C=C\c1ccc(C(F)(F)F)cc1,0.201

C9H14N2O (±0.01 eV)

isomer,enthalpy above the lowest of these (eV)
CC#CCN(C)/C=C\NC(C)=O,0.000
CC#CCN(C)/C=C/NC(C)=O,0.033

C5H9ClO3S (±0.02 eV)

isomer,enthalpy above the lowest of these (eV)
CC(=O)C[C@@H](Cl)S(C)(=O)=O,0.000
CC(=O)O[C@@H](Cl)C[S@](C)=O,0.107
CS(=O)(=O)CC[C@@H](Cl)C=O,0.221
C[S@@](=O)[C@@H](O)C(=O)CCCl,0.526
CS(=O)(=O)/C=C/[C@@H](O)CCl,0.677
CS(=O)(=O)C[C@@H](Cl)[C@@H]1CO1,1.204

C5H7F3O2S (±0.009 eV)

isomer,enthalpy above the lowest of these (eV)
CSC/C(O)=C\OC(F)(F)F,0.000
CSC/C(O)=C/OC(F)(F)F,0.015

C19H32FN2P (±0.014 eV)

isomer,enthalpy above the lowest of these (eV)
CP(C)[C@@H]1C[C@H](CC2CCCCC2)[C@@H]2CN[C@@H](C#N)C[C@@H]2[C@@H]1F,0.000
CP(C)[C@@H]1C[C@@H](CC2CCCCC2)[C@@H]2CN[C@H](C#N)C[C@H]2[C@@H]1F,0.121
CP(C)[C@@H]1C[C@H](CC2CCCCC2)[C@@H]2CN[C@@H](C#N)C[C@H]2[C@@H]1F,0.164
CP(C)[C@@H]1C[C@@H](CC2CCCCC2)[C@H]2CN[C@@H](C#N)C[C@H]2[C@H]1F,0.432

C16H21N (±0.03 eV)

isomer,enthalpy above the lowest of these (eV)
CC(C)c1ccc2ccc(C(C)(C)C)cc2n1,0.000
CN(C)c1cccc2ccc(C(C)(C)C)cc12,0.620
C=C[C@H](C[C@H](C=C)C1CCC1)c1ccncc1,2.752